## Geometry (calculated, isolated molecules, Å, at the energy minimum)

### Cc1ccc([C@H]2C[C@H]2C(C)(C)C)cc1, C14H20

Rotational constants (GHz): 1.386, 0.396, 0.372

34
Cc1ccc([C@H]2C[C@H]2C(C)(C)C)cc1 C14H20
H 2.837 -1.330 -1.815
C 0.533 -3.622 0.356
C 0.371 0.938 -0.844
H 1.278 3.397 1.317
C -1.486 -2.271 -0.206
C -1.474 2.443 -0.386
H -1.893 -1.272 -0.360
H -0.189 -0.376 1.272
C 0.642 2.819 0.658
H 0.595 -2.360 -1.977
H 0.838 -0.129 -2.654
H -0.274 -1.874 2.196
C -1.244 4.419 1.162
H 1.600 -3.604 0.580
H -1.676 -2.861 -1.105
C 0.899 -0.246 -1.579
H 2.475 -0.779 -0.122
H -2.237 4.220 1.563
H 2.199 1.435 0.156
C 1.164 1.707 0.002
C 0.225 -1.378 1.362
H 0.013 -4.074 1.202
C 2.088 -1.033 -1.097
H -2.024 -2.734 0.622
H 1.281 -1.293 1.618
C -0.683 3.205 0.478
H -1.587 0.758 -1.702
C 0.012 -2.207 0.097
C -0.955 1.333 -1.037
H -2.507 2.725 -0.548
C 0.736 -1.687 -1.137
H -1.333 5.252 0.463
H -0.604 4.739 1.982
H 0.380 -4.261 -0.516

### CS(=O)(=O)[C@H]1CN(c2ccccc2)CCO1, C11H15NO3S

Rotational constants (GHz): 1.129, 0.249, 0.218

31
CS(=O)(=O)[C@H]1CN(c2ccccc2)CCO1 C11H15NO3S
H 2.163 -1.164 -2.218
C -0.496 0.028 0.617
H 1.948 -3.233 -3.516
C -0.905 -3.436 -1.719
H -0.531 3.814 2.719
H -1.587 -1.988 -0.303
C -0.586 3.030 3.467
H 2.077 1.903 0.044
H -1.765 -4.072 -1.563
C -0.006 1.206 1.443
H 1.148 3.060 -0.943
H -0.562 -0.847 1.261
H 1.374 0.813 -2.029
N 0.473 -0.211 -0.439
H -0.315 1.261 -1.739
H -0.014 -4.718 -3.191
C -0.802 -2.248 -0.997
C 0.298 -1.408 -1.176
S -1.226 1.572 2.712
O -2.470 1.898 2.082
O -1.156 0.488 3.649
C 1.094 2.133 -0.378
H -1.495 0.264 0.227
O 0.167 2.370 0.678
C 0.071 -3.797 -2.633
C 1.286 -1.784 -2.095
H 0.389 2.811 3.893
C 1.169 -2.960 -2.818
H 0.918 0.938 1.970
C 0.633 0.991 -1.254
H -1.295 3.287 4.250

### CC(=O)N[C@H](O)C(=O)OCCN, C6H12N2O4

Rotational constants (GHz): 2.513, 0.379, 0.347

24
CC(=O)N[C@H](O)C(=O)OCCN C6H12N2O4
C -2.405 -0.498 1.199
C -0.191 -0.012 0.621
O 0.284 1.109 -1.405
O 2.980 0.622 -2.014
H -2.139 -1.329 1.848
H 4.425 0.975 0.901
N 2.066 0.504 0.032
C 3.104 0.748 -0.802
N -3.634 -2.035 -0.220
O 0.101 0.165 1.778
H 0.935 1.159 -2.117
H 2.101 0.712 1.016
O -1.388 -0.365 0.181
H 4.485 2.275 -0.301
H -4.523 -2.245 -0.653
C 0.794 0.142 -0.530
C -3.699 -0.757 0.478
H -3.914 0.097 -0.173
H -2.439 0.422 1.780
H -4.489 -0.810 1.228
H 5.216 0.718 -0.673
H 0.895 -0.817 -1.046
H -2.952 -1.981 -0.965
C 4.388 1.199 -0.163

### COC(=O)NC(=O)Nc1ccc(F)cc1, C9H9FN2O3

Rotational constants (GHz): 1.862, 0.237, 0.211

24
COC(=O)NC(=O)Nc1ccc(F)cc1 C9H9FN2O3
O -1.641 3.149 1.893
F 2.174 -4.423 -2.669
C 2.155 -1.488 -0.552
C -0.067 -1.900 -1.400
C -3.036 3.460 1.777
N 0.081 1.868 1.370
H -0.280 -3.613 -2.691
H -3.638 2.632 2.140
H 3.649 -2.898 -1.197
C -1.258 2.074 1.198
H -3.183 4.340 2.392
C 1.725 -3.347 -2.000
O -2.002 1.396 0.523
C 2.611 -2.606 -1.244
C 0.902 0.855 0.830
O 2.081 0.857 1.117
H -0.738 0.149 -0.082
C 0.387 -3.013 -2.091
H -3.290 3.667 0.742
H 2.832 -0.898 0.042
C 0.809 -1.132 -0.629
H -1.111 -1.621 -1.460
N 0.254 -0.022 0.033
H 0.581 2.514 1.957

### NS(=O)(=O)[C@H]1CNC[C@H](C(=O)N[C@H]2C[C@H]3CCC[C@@H]32)C1, C13H23N3O3S

Rotational constants (GHz): 0.671, 0.127, 0.118

43
NS(=O)(=O)[C@H]1CNC[C@H](C(=O)N[C@H]2C[C@H]3CCC[C@@H]32)C1 C13H23N3O3S
C -2.230 -0.891 -0.588
C 0.061 -0.070 -1.071
C -1.389 0.342 -0.921
H 0.585 1.251 0.386
C 2.353 0.322 -0.296
N 0.947 0.615 -0.302
C -1.878 0.959 -2.241
H 5.633 -2.032 1.791
H -6.304 1.110 0.730
H 4.589 -1.636 3.138
H 2.828 -2.458 1.769
C 3.342 1.479 0.052
H 3.715 2.094 -0.763
H 4.746 -0.104 -0.228
H 2.923 2.111 0.837
H -1.691 0.240 -3.042
H -4.023 -0.579 -2.739
O -3.840 -0.489 1.966
C 4.773 -1.432 2.084
H -1.491 1.087 -0.128
C 4.245 0.362 0.628
C 5.074 0.098 1.868
H 4.707 0.682 2.713
N -3.295 1.290 -2.234
H -1.311 1.861 -2.468
C -4.121 0.139 -1.921
H 3.818 -2.342 0.313
H 6.141 0.287 1.762
H -1.955 -1.305 0.382
H -4.284 -1.546 -0.571
C 3.515 -1.818 1.220
O -3.903 1.655 0.702
O 0.400 -0.940 -1.857
H -2.015 -1.650 -1.343
H 2.601 -0.141 -1.249
C 2.989 -0.437 0.893
S -4.255 0.269 0.826
C -3.732 -0.607 -0.636
H 2.532 -0.011 1.796
H -3.465 2.012 -1.545
N -5.897 0.186 0.722
H -5.165 0.444 -1.882
H -6.276 -0.407 1.446

### NS(=O)(=O)[C@H]1CNC[C@H](C(=O)N[C@H]2C[C@@H]3CCC[C@H]32)C1, C13H23N3O3S

Rotational constants (GHz): 0.826, 0.122, 0.117

43
NS(=O)(=O)[C@H]1CNC[C@H](C(=O)N[C@H]2C[C@@H]3CCC[C@H]32)C1 C13H23N3O3S
C 3.514 -2.577 -2.617
H -2.619 1.326 -1.349
H 3.781 -0.802 -0.021
H 0.249 -2.498 0.255
H -0.821 3.476 -0.581
C 2.359 -2.346 -0.572
C 0.745 -2.212 -1.942
H 5.164 -3.153 -1.274
C 3.744 -1.884 -0.167
O -1.480 -0.495 -0.398
C 0.880 -1.911 -0.409
H -4.056 0.233 3.995
C -0.458 0.104 -0.080
H 1.553 -0.006 0.247
C -2.782 1.643 1.318
H 0.071 -1.571 -2.504
N -3.303 0.888 3.837
C -1.290 1.793 1.596
H 0.486 -3.258 -2.096
C 2.270 -1.946 -2.026
O -3.287 3.299 3.278
C 4.545 -2.279 -1.466
C -1.016 2.428 -0.824
H 3.842 -2.160 -3.567
C -0.461 1.563 0.324
H 2.337 -3.439 -0.539
H -4.269 2.403 -0.061
H 3.385 -3.652 -2.742
H -1.106 2.810 1.947
S -3.745 2.049 2.752
H 5.216 -1.472 -1.755
N -2.442 2.279 -1.055
N 0.751 -0.505 -0.093
H -2.976 1.311 4.694
H 0.566 1.878 0.525
H -0.980 1.107 2.386
H -3.064 3.590 0.432
H 2.390 -0.858 -2.072
H -0.487 2.204 -1.751
H -3.029 0.606 1.088
H 4.155 -2.359 0.722
C -3.212 2.545 0.150
O -5.120 1.849 2.416